Enthalpies of isomers of C18H23NOS, calculated (isolated molecules, 298.15 K, ±0.3 kcal/mol)

isomer	enthalpy above the lowest of these (kcal/mol)
c1cc2c[nH]cc2cc1OC[C@H]1CC[C@@H]2SCCC[C@H]2C1	0.0
c1cc2c[nH]cc2cc1OC[C@H]1CC[C@@H]2SCCC[C@@H]2C1	2.4
c1cc2c[nH]cc2cc1OC[C@H]1CC[C@H]2SCCC[C@H]2C1	9.4
c1cc2c[nH]cc2cc1OC[C@H]1CC[C@H]2SCCC[C@@H]2C1	2.7